Geometry (computed, gas phase, Å, at the energy minimum)

**COC(CBr)(OC)C1CCC1, C8H15BrO2**

Rotational constants (GHz): 1.048, 0.610, 0.461

26
C8H15BrO2
H -1.9549 -1.5454 -1.0454
O -0.2088 0.4069 1.2944
H 2.3661 -2.0002 -1.7619
H 0.0606 -2.5142 -0.9591
H -1.0641 2.6822 -0.1394
C 2.1681 -1.7229 -0.7274
C -2.2688 -0.8694 -0.2506
Br 1.3668 2.9623 0.1986
H -2.0418 1.1877 1.8872
H -0.6356 2.2504 2.1577
H -1.9601 -1.2744 0.7132
C -0.2223 2.0973 -0.4924
C 0.6620 -1.7947 -0.4086
H 2.6599 0.4384 -1.2272
H -3.3506 -0.7728 -0.2729
H 0.4897 -1.9134 0.6593
H 0.3386 -0.2111 -1.8755
H 2.8504 -2.2636 -0.0761
C -0.9871 1.2179 2.1609
H 2.2714 0.0975 0.4703
H -0.1676 2.1613 -1.5736
O -1.7503 0.4363 -0.4475
C 2.0799 -0.1936 -0.5598
C 0.5541 -0.3002 -0.8086
C -0.3972 0.6329 -0.0721
H -0.8583 0.8050 3.1565

**CC#C/C=C/C=N/OC, C7H9NO**

Rotational constants (GHz): 13.508, 0.405, 0.395

18
C7H9NO
H 1.8144 -0.2367 1.0616
H -0.9864 -4.6922 1.9611
C -0.8028 3.9092 -2.4570
C 0.5340 -1.9383 1.2905
C 0.4051 1.3722 -0.5001
N -0.4093 2.0140 -1.2559
H -0.9880 3.3313 -3.3610
H -1.7405 4.0772 -1.9300
C 0.8515 -0.6500 0.7836
C 0.2960 -3.0366 1.7375
O 0.1287 3.2416 -1.6192
H 0.7323 -5.0876 1.9149
H 0.0358 -4.3538 3.3587
H 1.3660 1.8047 -0.2313
C 0.0335 0.0670 -0.0101
H -0.9327 -0.3191 -0.3050
H -0.3406 4.8589 -2.7090
C 0.0030 -4.3619 2.2707